# Bonds broken and formed, calculated (isolated molecules, 298.15 K, bond dissociation enthalpies in kcal/mol, from a machine-learned potential, ±0.5 kcal/mol)

CC(C[N+](=O)[O-])CC(F)(F)F + Cl -> CC(Cl)(C[N+](=O)[O-])CC(F)(F)F + [H][H]: ΔH 17.3 kcal/mol
  broken: C-H in CC(C[N+](=O)[O-])CC(F)(F)F 96.1, Cl-H in Cl 103.0
  formed: C-Cl in CC(Cl)(C[N+](=O)[O-])CC(F)(F)F 77.7, H-H in [H][H] 104.1

CCCC(C)CC(C)(C)C + S -> CC(C)(C)CS + CCCCC: ΔH 1.9 kcal/mol
  broken: C-C in CCCC(C)CC(C)(C)C 85.2, S-H in S 90.9
  formed: C-S in CC(C)(C)CS 75.5, C-H in CCCCC 98.7

CCCC(C)CC(N)=O + OO -> CCCC(C)O + NC(=O)CO: ΔH -52.9 kcal/mol
  broken: C-C in CCCC(C)CC(N)=O 84.7, O-O in OO 50.1
  formed: C-O in CCCC(C)O 95.5, C-O in NC(=O)CO 92.2

CCCC(C)CCC + ClCl -> CCCC(C)C(Cl)CC + Cl: ΔH -32.7 kcal/mol
  broken: C-H in CCCC(C)CCC 98.7, Cl-Cl in ClCl 57.8
  formed: C-Cl in CCCC(C)C(Cl)CC 86.2, H-Cl in Cl 103.0

CCCC(C)CN(C)C + S -> CS + CCCCCN(C)C: ΔH 5.7 kcal/mol
  broken: C-C in CCCC(C)CN(C)C 87.7, S-H in S 90.9
  formed: C-S in CS 74.4, C-H in CCCCCN(C)C 98.5